## Conformers (computed, isolated molecules, atoms numbered as in the SMILES, hydrogens last, machine-learned potential, ±0.1 kcal/mol)

### CC(=O)/C=C/C=C/C=C\C=O

conformer: shape | relative energy (kcal/mol)
1: C1-C2-C4-C5 0°; C4-C5-C6-C7 -180°; C6-C7-C8-C9 180°; C8-C9-C10-O11 1° | 0.00
2: C1-C2-C4-C5 -178°; C4-C5-C6-C7 -179°; C6-C7-C8-C9 -179°; C8-C9-C10-O11 180° | 0.30
3: C1-C2-C4-C5 1°; C4-C5-C6-C7 -22°; C6-C7-C8-C9 180°; C8-C9-C10-O11 180° | 3.30
4: C1-C2-C4-C5 1°; C4-C5-C6-C7 -179°; C6-C7-C8-C9 41°; C8-C9-C10-O11 -171° | 3.48

### CC(=O)/C=C/C=C\C=C/C=O

1: C1-C2-C4-C5 0°; C4-C5-C6-C7 180°; C6-C7-C8-C9 -180°; C8-C9-C10-O11 180° | 0.00
2: C1-C2-C4-C5 -179°; C4-C5-C6-C7 -179°; C6-C7-C8-C9 180°; C8-C9-C10-O11 2° | 0.20
3: C1-C2-C4-C5 2°; C4-C5-C6-C7 174°; C6-C7-C8-C9 -49°; C8-C9-C10-O11 169° | 1.75
4: C1-C2-C4-C5 178°; C4-C5-C6-C7 176°; C6-C7-C8-C9 -53°; C8-C9-C10-O11 179° | 2.97
5: C1-C2-C4-C5 0°; C4-C5-C6-C7 -39°; C6-C7-C8-C9 171°; C8-C9-C10-O11 178° | 3.10

### CC(=O)/C=C/C=C\C=C\C=O

1: C1-C2-C4-C5 -179°; C4-C5-C6-C7 -179°; C6-C7-C8-C9 179°; C8-C9-C10-O11 179° | 0.00
2: C1-C2-C4-C5 0°; C4-C5-C6-C7 -180°; C6-C7-C8-C9 -180°; C8-C9-C10-O11 -180° | 0.11
3: C1-C2-C4-C5 1°; C4-C5-C6-C7 179°; C6-C7-C8-C9 180°; C8-C9-C10-O11 0° | 1.40
4: C1-C2-C4-C5 0°; C4-C5-C6-C7 174°; C6-C7-C8-C9 -38°; C8-C9-C10-O11 -179° | 2.99
5: C1-C2-C4-C5 1°; C4-C5-C6-C7 -41°; C6-C7-C8-C9 175°; C8-C9-C10-O11 179° | 3.30

### CCC(=O)SCC(C)C

1: C1-C2-C3-O4 0°; C2-C3-S5-C6 -179°; C3-S5-C6-C7 82°; S5-C6-C7-C8 -172° | 0.00
2: C1-C2-C3-O4 -66°; C2-C3-S5-C6 -177°; C3-S5-C6-C7 81°; S5-C6-C7-C8 -170° | 0.00
3: C1-C2-C3-O4 -76°; C2-C3-S5-C6 -175°; C3-S5-C6-C7 99°; S5-C6-C7-C8 173° | 0.27
4: C1-C2-C3-O4 0°; C2-C3-S5-C6 179°; C3-S5-C6-C7 -100°; S5-C6-C7-C8 65° | 0.29
5: C1-C2-C3-O4 -71°; C2-C3-S5-C6 -176°; C3-S5-C6-C7 99°; S5-C6-C7-C8 -63° | 0.34